# Computed bond dissociation enthalpy by substituent (gas phase, 298.15 K, machine-learned potential, ±3 kJ/mol)

substituent: molecule; product; bond dissociation enthalpy (kJ/mol)
H: CNS(=O)(=O)CCc1ccccc1; C[N]S(=O)(=O)CCc1ccccc1 + [H]; 416.6
aminomethyl: NCCNS(=O)(=O)CCc1ccccc1; NCC[N]S(=O)(=O)CCc1ccccc1 + [H]; 418.6
carbamoyl: NC(=O)CNS(=O)(=O)CCc1ccccc1; NC(=O)C[N]S(=O)(=O)CCc1ccccc1 + [H]; 422.5
amino: NCNS(=O)(=O)CCc1ccccc1; NC[N]S(=O)(=O)CCc1ccccc1 + [H]; 423.0
methyl: CCNS(=O)(=O)CCc1ccccc1; CC[N]S(=O)(=O)CCc1ccccc1 + [H]; 425.3
hydroxymethyl: O=S(=O)(CCc1ccccc1)NCCO; O=S(=O)(CCc1ccccc1)[N]CCO + [H]; 426.8
tert-butyl: CC(C)(C)CNS(=O)(=O)CCc1ccccc1; CC(C)(C)C[N]S(=O)(=O)CCc1ccccc1 + [H]; 428.8
carboxy: O=C(O)CNS(=O)(=O)CCc1ccccc1; O=C(O)C[N]S(=O)(=O)CCc1ccccc1 + [H]; 431.6
acetoxy: CC(=O)OCNS(=O)(=O)CCc1ccccc1; CC(=O)OC[N]S(=O)(=O)CCc1ccccc1 + [H]; 435.3
hydroxy: O=S(=O)(CCc1ccccc1)NCO; O=S(=O)(CCc1ccccc1)[N]CO + [H]; 436.4
methylsulfonyl: CS(=O)(=O)CNS(=O)(=O)CCc1ccccc1; CS(=O)(=O)C[N]S(=O)(=O)CCc1ccccc1 + [H]; 437.7
bromo: O=S(=O)(CCc1ccccc1)NCBr; O=S(=O)(CCc1ccccc1)[N]CBr + [H]; 448.0